## Conformers of C=CO[C@H](S)/C=C/CC(=O)O (computed, gas phase, atoms numbered as in the SMILES, hydrogens last, ±0.1 kcal/mol)

| conformer | shape | energy above the lowest (kcal/mol) |
| --- | --- | --- |
| 1 | C1-C2-O3-C4 -1°; C2-O3-C4-S5 -79°; O3-C4-S5-H16 56°; O3-C4-C6-C7 -130°; C6-C7-C8-C9 -131° | 0.00 |
| 2 | C1-C2-O3-C4 2°; C2-O3-C4-S5 -75°; O3-C4-S5-H16 -79°; O3-C4-C6-C7 -126°; C6-C7-C8-C9 -129° | 0.21 |
| 3 | C1-C2-O3-C4 1°; C2-O3-C4-S5 -75°; O3-C4-S5-H16 -78°; O3-C4-C6-C7 -124°; C6-C7-C8-C9 130° | 0.30 |
| 4 | C1-C2-O3-C4 -170°; C2-O3-C4-S5 -68°; O3-C4-S5-H16 -70°; O3-C4-C6-C7 2°; C6-C7-C8-C9 127° | 0.37 |
| 5 | C1-C2-O3-C4 -5°; C2-O3-C4-S5 -163°; O3-C4-S5-H16 58°; O3-C4-C6-C7 -135°; C6-C7-C8-C9 -125° | 0.73 |